## Calculated effects of one substituent (gas phase, 298.15 K, machine-learned potential, ±0.6 kcal/mol)

### Bond dissociation enthalpy

substituent: molecule | product | bond dissociation enthalpy (kcal/mol)
nitro: O=[N+]([O-])CCCCc1ccccc1 | [CH2]CC[N+](=O)[O-] + [CH2]c1ccccc1 | 78.2
ethynyl: C#CCCCCc1ccccc1 | C#CCC[CH2] + [CH2]c1ccccc1 | 77.5
aminomethyl: NCCCCCc1ccccc1 | [CH2]CCCN + [CH2]c1ccccc1 | 77.4
mercapto: SCCCCc1ccccc1 | [CH2]CCS + [CH2]c1ccccc1 | 77.3
vinyl: C=CCCCCc1ccccc1 | [CH2]CCC=C + [CH2]c1ccccc1 | 77.4
cyclopropyl: c1ccc(CCCCC2CC2)cc1 | [CH2]c1ccccc1 + [CH2]CCC1CC1 | 77.2
tert-butyl: CC(C)(C)CCCCc1ccccc1 | [CH2]CCC(C)(C)C + [CH2]c1ccccc1 | 77.5
methylsulfonyl: CS(=O)(=O)CCCCc1ccccc1 | [CH2]CCS(C)(=O)=O + [CH2]c1ccccc1 | 78.3
acetyl: CC(=O)CCCCc1ccccc1 | [CH2]CCC(C)=O + [CH2]c1ccccc1 | 77.8
acetoxy: CC(=O)OCCCCc1ccccc1 | [CH2]CCOC(C)=O + [CH2]c1ccccc1 | 77.7
methoxy: COCCCCc1ccccc1 | [CH2]CCOC + [CH2]c1ccccc1 | 77.3
acetamido: CC(=O)NCCCCc1ccccc1 | [CH2]CCNC(C)=O + [CH2]c1ccccc1 | 78.0
hydroxymethyl: OCCCCCc1ccccc1 | [CH2]CCCO + [CH2]c1ccccc1 | 77.2
methoxycarbonyl: COC(=O)CCCCc1ccccc1 | [CH2]CCC(=O)OC + [CH2]c1ccccc1 | 77.5
bromo: BrCCCCc1ccccc1 | [CH2]CCBr + [CH2]c1ccccc1 | 77.8
fluoro: FCCCCc1ccccc1 | [CH2]CCF + [CH2]c1ccccc1 | 77.7
chloro: ClCCCCc1ccccc1 | [CH2]CCCl + [CH2]c1ccccc1 | 77.8
isopropyl: CC(C)CCCCc1ccccc1 | [CH2]CCC(C)C + [CH2]c1ccccc1 | 77.3
hydroxy: OCCCCc1ccccc1 | [CH2]CCO + [CH2]c1ccccc1 | 77.4
benzyl: c1ccc(CCCCCc2ccccc2)cc1 | [CH2]c1ccccc1 + [CH2]CCCc1ccccc1 | 77.4
formyl: O=CCCCCc1ccccc1 | [CH2]CCC=O + [CH2]c1ccccc1 | 77.5
carboxy: O=C(O)CCCCc1ccccc1 | [CH2]CCC(=O)O + [CH2]c1ccccc1 | 77.5
H: CCCCc1ccccc1 | [CH2]CC + [CH2]c1ccccc1 | 77.2
ethyl: CCCCCCc1ccccc1 | [CH2]CCCC + [CH2]c1ccccc1 | 77.2
methylthio: CSCCCCc1ccccc1 | [CH2]CCSC + [CH2]c1ccccc1 | 78.1
dimethylamino: CN(C)CCCCc1ccccc1 | [CH2]CCN(C)C + [CH2]c1ccccc1 | 77.7
cyano: N#CCCCCc1ccccc1 | [CH2]CCC#N + [CH2]c1ccccc1 | 78.0
trifluoromethyl: FC(F)(F)CCCCc1ccccc1 | [CH2]CCC(F)(F)F + [CH2]c1ccccc1 | 77.7
carbamoyl: NC(=O)CCCCc1ccccc1 | [CH2]CCC(N)=O + [CH2]c1ccccc1 | 77.8
amino: NCCCCc1ccccc1 | [CH2]CCN + [CH2]c1ccccc1 | 77.1
phenyl: c1ccc(CCCCc2ccccc2)cc1 | [CH2]c1ccccc1 + [CH2]CCc1ccccc1 | 77.6

acetamido: CC(=O)NC1CCN(F)CC1 | CC(=O)N[C]1CCN(F)CC1 + [H] | 95.1
methylthio: CSC1CCN(F)CC1 | CS[C]1CCN(F)CC1 + [H] | 92.5
dimethylamino: CN(C)C1CCN(F)CC1 | CN(C)[C]1CCN(F)CC1 + [H] | 90.7
chloro: FN1CCC(Cl)CC1 | FN1CC[C](Cl)CC1 + [H] | 96.9
cyclopropyl: FN1CCC(C2CC2)CC1 | FN1CC[C](C2CC2)CC1 + [H] | 96.5
formyl: O=CC1CCN(F)CC1 | O=C[C]1CCN(F)CC1 + [H] | 87.3
tert-butyl: CC(C)(C)C1CCN(F)CC1 | CC(C)(C)[C]1CCN(F)CC1 + [H] | 97.6
benzyl: FN1CCC(Cc2ccccc2)CC1 | FN1CC[C](Cc2ccccc2)CC1 + [H] | 97.9
carboxy: O=C(O)C1CCN(F)CC1 | O=C(O)[C]1CCN(F)CC1 + [H] | 91.2
cyano: N#CC1CCN(F)CC1 | N#C[C]1CCN(F)CC1 + [H] | 91.1
acetyl: CC(=O)C1CCN(F)CC1 | CC(=O)[C]1CCN(F)CC1 + [H] | 88.4
methoxycarbonyl: COC(=O)C1CCN(F)CC1 | COC(=O)[C]1CCN(F)CC1 + [H] | 91.3
amino: NC1CCN(F)CC1 | N[C]1CCN(F)CC1 + [H] | 91.2
phenyl: FN1CCC(c2ccccc2)CC1 | FN1CC[C](c2ccccc2)CC1 + [H] | 88.8
acetoxy: CC(=O)OC1CCN(F)CC1 | CC(=O)O[C]1CCN(F)CC1 + [H] | 99.9
trifluoromethyl: FN1CCC(C(F)(F)F)CC1 | FN1CC[C](C(F)(F)F)CC1 + [H] | 100.0
hydroxymethyl: OCC1CCN(F)CC1 | OC[C]1CCN(F)CC1 + [H] | 97.1
H: FN1CCCCC1 | FN1CC[CH]CC1 + [H] | 99.5
bromo: FN1CCC(Br)CC1 | FN1CC[C](Br)CC1 + [H] | 97.6
mercapto: FN1CCC(S)CC1 | FN1CC[C](S)CC1 + [H] | 93.5
aminomethyl: NCC1CCN(F)CC1 | NC[C]1CCN(F)CC1 + [H] | 96.6
isopropyl: CC(C)C1CCN(F)CC1 | CC(C)[C]1CCN(F)CC1 + [H] | 97.1
ethyl: CCC1CCN(F)CC1 | CC[C]1CCN(F)CC1 + [H] | 97.8
methylsulfonyl: CS(=O)(=O)C1CCN(F)CC1 | CS(=O)(=O)[C]1CCN(F)CC1 + [H] | 96.9
nitro: O=[N+]([O-])C1CCN(F)CC1 | O=[N+]([O-])[C]1CCN(F)CC1 + [H] | 93.8
carbamoyl: NC(=O)C1CCN(F)CC1 | NC(=O)[C]1CCN(F)CC1 + [H] | 91.9
hydroxy: OC1CCN(F)CC1 | O[C]1CCN(F)CC1 + [H] | 94.6
fluoro: FC1CCN(F)CC1 | F[C]1CCN(F)CC1 + [H] | 99.3
methoxy: COC1CCN(F)CC1 | CO[C]1CCN(F)CC1 + [H] | 95.1
vinyl: C=CC1CCN(F)CC1 | C=C[C]1CCN(F)CC1 + [H] | 84.3
methyl: CC1CCN(F)CC1 | C[C]1CCN(F)CC1 + [H] | 97.5
ethynyl: C#CC1CCN(F)CC1 | C#C[C]1CCN(F)CC1 + [H] | 86.6

### Proton affinity

substituent: molecule | product | proton affinity (kcal/mol)
tert-butyl: CCCOc1cccc(C(C)(C)C)c1 | CCC[OH+]c1cccc(C(C)(C)C)c1 | 196.1
cyano: CCCOc1cccc(C#N)c1 | CCC[OH+]c1cccc(C#N)c1 | 183.4
acetamido: CCCOc1cccc(NC(C)=O)c1 | CCC[OH+]c1cccc(NC(C)=O)c1 | 197.2
benzyl: CCCOc1cccc(Cc2ccccc2)c1 | CCC[OH+]c1cccc(Cc2ccccc2)c1 | 197.1
bromo: CCCOc1cccc(Br)c1 | CCC[OH+]c1cccc(Br)c1 | 189.1
formyl: CCCOc1cccc(C=O)c1 | CCC[OH+]c1cccc(C=O)c1 | 188.2
methoxycarbonyl: CCCOc1cccc(C(=O)OC)c1 | CCC[OH+]c1cccc(C(=O)OC)c1 | 191.1
ethynyl: C#Cc1cccc(OCCC)c1 | C#Cc1cccc([OH+]CCC)c1 | 191.3
acetoxy: CCCOc1cccc(OC(C)=O)c1 | CCC[OH+]c1cccc(OC(C)=O)c1 | 194.1
methylsulfonyl: CCCOc1cccc(S(C)(=O)=O)c1 | CCC[OH+]c1cccc(S(C)(=O)=O)c1 | 185.9
amino: CCCOc1cccc(N)c1 | CCC[OH+]c1cccc(N)c1 | 196.8
mercapto: CCCOc1cccc(S)c1 | CCC[OH+]c1cccc(S)c1 | 192.0
phenyl: CCCOc1cccc(-c2ccccc2)c1 | CCC[OH+]c1cccc(-c2ccccc2)c1 | 194.4
aminomethyl: CCCOc1cccc(CN)c1 | CCC[OH+]c1cccc(CN)c1 | 197.3
methyl: CCCOc1cccc(C)c1 | CCC[OH+]c1cccc(C)c1 | 194.8
dimethylamino: CCCOc1cccc(N(C)C)c1 | CCC[OH+]c1cccc(N(C)C)c1 | 199.7
ethyl: CCCOc1cccc(CC)c1 | CCC[OH+]c1cccc(CC)c1 | 195.2
isopropyl: CCCOc1cccc(C(C)C)c1 | CCC[OH+]c1cccc(C(C)C)c1 | 195.6
carboxy: CCCOc1cccc(C(=O)O)c1 | CCC[OH+]c1cccc(C(=O)O)c1 | 189.9
hydroxymethyl: CCCOc1cccc(CO)c1 | CCC[OH+]c1cccc(CO)c1 | 196.1
vinyl: C=Cc1cccc(OCCC)c1 | C=Cc1cccc([OH+]CCC)c1 | 193.8
fluoro: CCCOc1cccc(F)c1 | CCC[OH+]c1cccc(F)c1 | 188.6
H: CCCOc1ccccc1 | CCC[OH+]c1ccccc1 | 193.0
hydroxy: CCCOc1cccc(O)c1 | CCC[OH+]c1cccc(O)c1 | 193.5
methylthio: CCCOc1cccc(SC)c1 | CCC[OH+]c1cccc(SC)c1 | 194.2
trifluoromethyl: CCCOc1cccc(C(F)(F)F)c1 | CCC[OH+]c1cccc(C(F)(F)F)c1 | 186.3
acetyl: CCCOc1cccc(C(C)=O)c1 | CCC[OH+]c1cccc(C(C)=O)c1 | 191.0
carbamoyl: CCCOc1cccc(C(N)=O)c1 | CCC[OH+]c1cccc(C(N)=O)c1 | 191.8
nitro: CCCOc1cccc([N+](=O)[O-])c1 | CCC[OH+]c1cccc([N+](=O)[O-])c1 | 183.0
cyclopropyl: CCCOc1cccc(C2CC2)c1 | CCC[OH+]c1cccc(C2CC2)c1 | 195.0
chloro: CCCOc1cccc(Cl)c1 | CCC[OH+]c1cccc(Cl)c1 | 188.9
methoxy: CCCOc1cccc(OC)c1 | CCC[OH+]c1cccc(OC)c1 | 195.1